Conformers (calculated, gas phase, atoms numbered as in the SMILES, hydrogens last, machine-learned potential, ±0.004 eV)

**NCSc1c(Cl)ccc(Cl)c1C=O**

| conformer | shape | relative energy (eV) |
| --- | --- | --- |
| 1 | H14-N1-C2-S3 52°; N1-C2-S3-C4 62°; C2-S3-C4-C5 -100°; C9-C11-C12-O13 64° | 0.000 |
| 2 | H14-N1-C2-S3 -68°; N1-C2-S3-C4 58°; C2-S3-C4-C5 78°; C9-C11-C12-O13 -104° | 0.001 |
| 3 | H14-N1-C2-S3 52°; N1-C2-S3-C4 60°; C2-S3-C4-C5 -99°; C9-C11-C12-O13 130° | 0.015 |
| 4 | H14-N1-C2-S3 -62°; N1-C2-S3-C4 178°; C2-S3-C4-C5 92°; C9-C11-C12-O13 -127° | 0.058 |
| 5 | H14-N1-C2-S3 66°; N1-C2-S3-C4 -61°; C2-S3-C4-C5 93°; C9-C11-C12-O13 42° | 0.065 |

**O=S(=O)(N[C@H]1CCc2cncnc21)[C@@]1(C(F)(F)F)CCS1**

| conformer | shape | relative energy (eV) |
| --- | --- | --- |
| 1 | O1-S2-N4-C5 -165°; S2-N4-C5-C6 126°; O1-S2-C14-C15 -43°; S2-C14-C15-F16 -168° | 0.000 |
| 2 | O1-S2-N4-C5 -22°; S2-N4-C5-C6 87°; O1-S2-C14-C15 -35°; S2-C14-C15-F16 -175° | 0.051 |
| 3 | O1-S2-N4-C5 -154°; S2-N4-C5-C6 91°; O1-S2-C14-C15 -37°; S2-C14-C15-F16 68° | 0.063 |
| 4 | O1-S2-N4-C5 -157°; S2-N4-C5-C6 94°; O1-S2-C14-C15 -43°; S2-C14-C15-F16 -51° | 0.108 |
| 5 | O1-S2-N4-C5 127°; S2-N4-C5-C6 90°; O1-S2-C14-C15 -65°; S2-C14-C15-F16 -63° | 0.111 |

**C[C@H]1CC(=O)N(N(C)C)C1**

| conformer | shape | relative energy (eV) |
| --- | --- | --- |
| 1 | C4-N6-N7-C8 -69° | 0.000 |
| 2 | C4-N6-N7-C8 -58° | 0.004 |
| 3 | C4-N6-N7-C8 93° | 0.121 |
| 4 | C4-N6-N7-C8 -99° | 0.130 |

**CN[C@H](OC1(O)CCCC1)c1nnc(OC(F)(F)F)s1**

| conformer | shape | relative energy (eV) |
| --- | --- | --- |
| 1 | C1-N2-C3-O4 68°; N2-C3-O4-C5 65°; C3-O4-C5-O6 -74°; O4-C5-O6-H26 57°; N2-C3-C11-N12 -51°; hydrogen bond O6-H···N2 2.05 Å | 0.000 |
| 2 | C1-N2-C3-O4 -168°; N2-C3-O4-C5 61°; C3-O4-C5-O6 -78°; O4-C5-O6-H26 57°; N2-C3-C11-N12 -82°; hydrogen bond O6-H···N2 2.05 Å | 0.031 |
| 3 | C1-N2-C3-O4 68°; N2-C3-O4-C5 65°; C3-O4-C5-O6 -74°; O4-C5-O6-H26 57°; N2-C3-C11-N12 -49°; hydrogen bond O6-H···N2 2.04 Å | 0.037 |
| 4 | C1-N2-C3-O4 -168°; N2-C3-O4-C5 62°; C3-O4-C5-O6 -77°; O4-C5-O6-H26 57°; N2-C3-C11-N12 -80°; hydrogen bond O6-H···N2 2.05 Å | 0.067 |
| 5 | C1-N2-C3-O4 -66°; N2-C3-O4-C5 162°; C3-O4-C5-O6 75°; O4-C5-O6-H26 -81°; N2-C3-C11-N12 -137°; hydrogen bond O6-H···N12 2.27 Å | 0.121 |

**CCc1cnc(C=O)cn1**

| conformer | shape | relative energy (eV) |
| --- | --- | --- |
| 1 | C1-C2-C3-C4 -103°; N5-C6-C7-O8 -179° | 0.000 |
| 2 | C1-C2-C3-C4 -105°; N5-C6-C7-O8 3° | 0.161 |

**CC(=O)Nc1c(S(N)(=O)=O)nnc(N)c1NCCC(N)=O**

| conformer | shape | relative energy (eV) |
| --- | --- | --- |
| 1 | C1-C2-N4-C5 -169°; C2-N4-C5-C6 135°; C5-C6-S7-N8 164°; C6-S7-N8-H26 58°; N12-C13-N14-H28 -163°; hydrogen bond N4-H···O9 1.99 Å; hydrogen bond N14-H···O21 1.95 Å; hydrogen bond N16-H···O3 1.85 Å | 0.000 |
| 2 | C1-C2-N4-C5 163°; C2-N4-C5-C6 -119°; C5-C6-S7-N8 -168°; C6-S7-N8-H26 66°; N12-C13-N14-H28 -15°; hydrogen bond N4-H···O9 2.10 Å; hydrogen bond N20-H···O3 2.18 Å | 0.186 |
| 3 | C1-C2-N4-C5 170°; C2-N4-C5-C6 -134°; C5-C6-S7-N8 -164°; C6-S7-N8-H26 -60°; N12-C13-N14-H28 157°; hydrogen bond N4-H···O9 2.01 Å; hydrogen bond N16-H···O3 1.89 Å | 0.217 |
| 4 | C1-C2-N4-C5 -4°; C2-N4-C5-C6 -107°; C5-C6-S7-N8 -174°; C6-S7-N8-H26 63°; N12-C13-N14-H28 -133°; hydrogen bond N14-H···O21 2.15 Å | 0.227 |
| 5 | C1-C2-N4-C5 171°; C2-N4-C5-C6 -136°; C5-C6-S7-N8 -146°; C6-S7-N8-H26 -69°; N12-C13-N14-H28 17°; hydrogen bond N4-H···O10 1.91 Å; hydrogen bond N16-H···O3 1.88 Å | 0.345 |